**Reaction enthalpies from bond strengths, calculated (gas phase, 298.15 K, bond dissociation enthalpies in kcal/mol, ±0.6 kcal/mol)**

N#Cc1ccc2cccc(CN)c2c1 + C → Cc1ccc2cccc(CN)c2c1 + C#N: ΔH 9.2 kcal/mol
  broken: C-C in N#Cc1ccc2cccc(CN)c2c1 134.4, C-H in C 104.7
  formed: C-C in Cc1ccc2cccc(CN)c2c1 103.6, C-H in C#N 126.3